**Electron affinities of radicals (calculated, isolated molecules, 298.15 K, from a machine-learned potential, ±0.5 kcal/mol)**

radical	anion	electron affinity (kcal/mol)
[O]N=Cn1cnnc1	[O-]N=Cn1cnnc1	60.5
[O]CC1CCC(F)C1	[O-]CC1CCC(F)C1	49.6